Conformers (computed, gas phase, atoms numbered as in the SMILES, hydrogens last, machine-learned potential, ±0.1 kcal/mol)

CC#C/C=C/N(C)CC(F)(F)F:

| conformer | shape | relative energy (kcal/mol) |
| --- | --- | --- |
| 1 | C4-C5-N6-C7 4°; C5-N6-C8-C9 -81°; N6-C8-C9-F10 -61° | 0.00 |
| 2 | C4-C5-N6-C7 -6°; C5-N6-C8-C9 -113°; N6-C8-C9-F10 62° | 0.92 |
| 3 | C4-C5-N6-C7 -164°; C5-N6-C8-C9 -90°; N6-C8-C9-F10 -62° | 1.66 |
| 4 | C4-C5-N6-C7 146°; C5-N6-C8-C9 -166°; N6-C8-C9-F10 -75° | 2.79 |

CC#C/C=C/N(C)CC1CC1:

| conformer | shape | relative energy (kcal/mol) |
| --- | --- | --- |
| 1 | C4-C5-N6-C7 7°; C5-N6-C8-C9 -79°; N6-C8-C9-C10 -158° | 0.00 |
| 2 | C4-C5-N6-C7 -7°; C5-N6-C8-C9 79°; N6-C8-C9-C10 -153° | 0.16 |
| 3 | C4-C5-N6-C7 -7°; C5-N6-C8-C9 79°; N6-C8-C9-C10 -152° | 0.16 |
| 4 | C4-C5-N6-C7 -156°; C5-N6-C8-C9 -76°; N6-C8-C9-C10 -159° | 0.81 |

CC#C/C=C\N(C)CC1CC1:

| conformer | shape | relative energy (kcal/mol) |
| --- | --- | --- |
| 1 | C4-C5-N6-C7 -157°; C5-N6-C8-C9 -79°; N6-C8-C9-C10 -90° | 0.00 |
| 2 | C4-C5-N6-C7 159°; C5-N6-C8-C9 76°; N6-C8-C9-C10 158° | 0.03 |
| 3 | C4-C5-N6-C7 -9°; C5-N6-C8-C9 80°; N6-C8-C9-C10 158° | 0.56 |
| 4 | C4-C5-N6-C7 -8°; C5-N6-C8-C9 82°; N6-C8-C9-C10 -83° | 0.78 |
| 5 | C4-C5-N6-C7 7°; C5-N6-C8-C9 -84°; N6-C8-C9-C10 150° | 0.79 |

CC#C/C=C\N(C)CC=O:

| conformer | shape | relative energy (kcal/mol) |
| --- | --- | --- |
| 1 | C4-C5-N6-C7 153°; C5-N6-C8-C9 74°; N6-C8-C9-O10 173° | 0.00 |
| 2 | C4-C5-N6-C7 165°; C5-N6-C8-C9 -84°; N6-C8-C9-O10 -176° | 0.14 |
| 3 | C4-C5-N6-C7 -167°; C5-N6-C8-C9 141°; N6-C8-C9-O10 146° | 1.73 |
| 4 | C4-C5-N6-C7 7°; C5-N6-C8-C9 -84°; N6-C8-C9-O10 -143° | 2.04 |

CC#C/C=C/N(C)CCC(C)=O:

| conformer | shape | relative energy (kcal/mol) |
| --- | --- | --- |
| 1 | C4-C5-N6-C7 160°; C5-N6-C8-C9 -82°; N6-C8-C9-C10 -69°; C8-C9-C10-C11 163° | 0.00 |
| 2 | C4-C5-N6-C7 -6°; C5-N6-C8-C9 72°; N6-C8-C9-C10 79°; C8-C9-C10-C11 -155° | 0.14 |
| 3 | C4-C5-N6-C7 -6°; C5-N6-C8-C9 73°; N6-C8-C9-C10 80°; C8-C9-C10-C11 -155° | 0.14 |
| 4 | C4-C5-N6-C7 7°; C5-N6-C8-C9 -77°; N6-C8-C9-C10 179°; C8-C9-C10-C11 -176° | 0.45 |
| 5 | C4-C5-N6-C7 -160°; C5-N6-C8-C9 -74°; N6-C8-C9-C10 179°; C8-C9-C10-C11 -177° | 1.14 |

CC#C/C=C\N(C)CCC(C)=O:

| conformer | shape | relative energy (kcal/mol) |
| --- | --- | --- |
| 1 | C4-C5-N6-C7 158°; C5-N6-C8-C9 71°; N6-C8-C9-C10 -161°; C8-C9-C10-C11 162° | 0.00 |
| 2 | C4-C5-N6-C7 -164°; C5-N6-C8-C9 -72°; N6-C8-C9-C10 -82°; C8-C9-C10-C11 166° | 1.26 |
| 3 | C4-C5-N6-C7 -176°; C5-N6-C8-C9 125°; N6-C8-C9-C10 -77°; C8-C9-C10-C11 74° | 1.76 |
| 4 | C4-C5-N6-C7 2°; C5-N6-C8-C9 83°; N6-C8-C9-C10 -67°; C8-C9-C10-C11 117° | 1.91 |
| 5 | C4-C5-N6-C7 -9°; C5-N6-C8-C9 78°; N6-C8-C9-C10 -178°; C8-C9-C10-C11 177° | 2.47 |